# Vibrations of C1=C(C2CC2)C[C@@H]1Oc1ccccc1, C13H14O (calculated, isolated molecules, harmonic)

Frequencies (harmonic, cm-1): 32, 38, 61, 90, 155, 164, 190, 255, 333, 366, 419, 436, 502, 515, 538, 588, 622, 657, 703, 765, 775, 802, 832, 833, 855, 864, 896, 899, 919, 962, 977, 995, 1005, 1014, 1028, 1046, 1052, 1077, 1080, 1103, 1104, 1129, 1151, 1170, 1172, 1192, 1206, 1219, 1225, 1249, 1276, 1294, 1329, 1359, 1373, 1426, 1472, 1473, 1491, 1513, 1532, 1636, 1652, 1683, 3035, 3049, 3111, 3148, 3153, 3166, 3183, 3190, 3204, 3207, 3211, 3220, 3236, 3249
Zero-point energy: 6.393 eV
Entropy at 298.15 K (vibrations below 60 cm^-1 counted as 60): 461.2 J/(mol K)
Rotational constants (GHz): 2.742, 0.274, 0.259